Calculated bond lengths and angles (gas phase, atoms numbered as in the SMILES, hydrogens last)

**COC(=O)CN(C)c1ccc(CO[C@@H]2CCCO2)nc1**

bond     length (Å)
C1-O2    1.434
O2-C3    1.339
C3=O4    1.202
C3-C5    1.521
C5-N6    1.437
N6-C7    1.452
N6-C8    1.393
C8:C9    1.400
C9:C10   1.385
C10:C11  1.391
C11-C12  1.508
C12-O13  1.420
O13-C14  1.409
C14-C15  1.513
C15-C16  1.529
C16-C17  1.533
C17-O18  1.436
C11:N19  1.334
N19:C20  1.332
C20:C8   1.404
O18-C14  1.403
C1-H21   1.087
C1-H22   1.087
C1-H23   1.083
C5-H24   1.088
C5-H25   1.090
C7-H26   1.094
C7-H27   1.089
C7-H28   1.087
C9-H29   1.079
C10-H30  1.081
C12-H31  1.090
C12-H32  1.090
C14-H33  1.092
C15-H34  1.089
C15-H35  1.086
C16-H36  1.087
C16-H37  1.087
C17-H38  1.089
C17-H39  1.089
C20-H40  1.082

angle        value (degrees)
C1-O2-C3     114.4
O2-C3-O4     124.4
O2-C3-C5     110.8
O4-C3-C5     124.7
C3-C5-N6     113.5
C5-N6-C7     115.8
C5-N6-C8     117.5
C7-N6-C8     117.4
N6-C8-C9     121.8
N6-C8-C20    122.0
C9-C8-C20    116.2
C8-C9-C10    119.5
C9-C10-C11   119.7
C10-C11-C12  121.8

**COC(=O)CN(C)c1nnn(/C(=N/O)Oc2ccccc2)n1**

bond     length (Å)
C1-O2    1.434
O2-C3    1.338
C3=O4    1.202
C3-C5    1.520
C5-N6    1.439
N6-C7    1.456
N6-C8    1.364
C8:N9    1.363
N9:N10   1.303
N10:N11  1.324
N11-C12  1.409
C12=N13  1.271
N13-O14  1.391
C12-O15  1.337
O15-C16  1.392
C16:C17  1.386
C17:C18  1.391
C18:C19  1.389
C19:C20  1.392
C20:C21  1.389
N11:N22  1.339
N22:C8   1.327
C21:C16  1.386
C1-H23   1.087
C1-H24   1.084
C1-H25   1.087
C5-H26   1.089
C5-H27   1.089
C7-H28   1.085
C7-H29   1.091
C7-H30   1.088
O14-H31  0.960
C17-H32  1.081
C18-H33  1.080
C19-H34  1.080
C20-H35  1.081
C21-H36  1.080

angle        value (degrees)
C1-O2-C3     114.4
O2-C3-O4     124.5
O2-C3-C5     110.4
O4-C3-C5     125.1
C3-C5-N6     113.0
C5-N6-C7     116.9
C5-N6-C8     115.5
C7-N6-C8     117.0
N6-C8-N9     123.4
N6-C8-N22    123.8
N9-C8-N22    112.7
C8-N9-N10    106.1
N9-N10-N11   106.2
N10-N11-C12  123.3

**COC(=O)CN(C)c1nnn(/C(=N\O)Oc2ccccc2)n1**

bond     length (Å)
C1-O2    1.434
O2-C3    1.338
C3=O4    1.202
C3-C5    1.519
C5-N6    1.438
N6-C7    1.455
N6-C8    1.363
C8:N9    1.366
N9:N10   1.299
N10:N11  1.326
N11-C12  1.411
C12=N13  1.270
N13-O14  1.390
C12-O15  1.344
O15-C16  1.391
C16:C17  1.386
C17:C18  1.392
C18:C19  1.389
C19:C20  1.392
C20:C21  1.388
N11:N22  1.343
N22:C8   1.325
C21:C16  1.386
C1-H23   1.087
C1-H24   1.086
C1-H25   1.083
C5-H26   1.090
C5-H27   1.089
C7-H28   1.088
C7-H29   1.085
C7-H30   1.091
O14-H31  0.960
C17-H32  1.081
C18-H33  1.080
C19-H34  1.080
C20-H35  1.081
C21-H36  1.080

angle        value (degrees)
C1-O2-C3     114.4
O2-C3-O4     124.5
O2-C3-C5     110.4
O4-C3-C5     125.1
C3-C5-N6     113.3
C5-N6-C7     117.4
C5-N6-C8     115.6
C7-N6-C8     117.7
N6-C8-N9     123.4
N6-C8-N22    123.8
N9-C8-N22    112.7
C8-N9-N10    106.2
N9-N10-N11   106.3
N10-N11-C12  123.4

**COC(=O)CN(C)c1nocc1C(N)=O**

bond     length (Å)
C1-O2    1.435
O2-C3    1.335
C3=O4    1.204
C3-C5    1.515
C5-N6    1.451
N6-C7    1.458
N6-C8    1.391
C8:N9    1.311
N9:O10   1.399
O10:C11  1.333
C11:C12  1.355
C12-C13  1.480
C13-N14  1.357
C13=O15  1.218
C12:C8   1.432
C1-H16   1.083
C1-H17   1.086
C1-H18   1.087
C5-H19   1.090
C5-H20   1.095
C7-H21   1.094
C7-H22   1.088
C7-H23   1.086
C11-H24  1.076
N14-H25  1.004
N14-H26  1.009

angle        value (degrees)
C1-O2-C3     114.7
O2-C3-O4     124.4
O2-C3-C5     110.5
O4-C3-C5     125.1
C3-C5-N6     111.2
C5-N6-C7     112.3
C5-N6-C8     114.3
C7-N6-C8     115.1
N6-C8-N9     121.8
N6-C8-C12    126.3
N9-C8-C12    111.9
C8-N9-O10    105.4
N9-O10-C11   108.8
O10-C11-C12  111.1

**COC(=O)CN([C@@H]1CC[C@@H]2CCCC[C@H]2C1)[C@@H]1CCCN1**

bond     length (Å)
C1-O2    1.431
O2-C3    1.345
C3=O4    1.202
C3-C5    1.516
C5-N6    1.435
N6-C7    1.461
C7-C8    1.530
C8-C9    1.532
C9-C10   1.541
C10-C11  1.526
C11-C12  1.523
C12-C13  1.524
C13-C14  1.523
C14-C15  1.526
C15-C16  1.536
N6-C17   1.446
C17-C18  1.538
C18-C19  1.542
C19-C20  1.541
C20-N21  1.459
C16-C7   1.534
N21-C17  1.456
C15-C10  1.530
C1-H22   1.084
C1-H23   1.087
C1-H24   1.087
C5-H25   1.099
C5-H26   1.091
C7-H27   1.092
C8-H28   1.090
C8-H29   1.094
C9-H30   1.093
C9-H31   1.093
C10-H32  1.097
C11-H33  1.096
C11-H34  1.093
C12-H35  1.094
C12-H36  1.091
C13-H37  1.094
C13-H38  1.091
C14-H39  1.093
C14-H40  1.096
C15-H41  1.098
C16-H42  1.093
C16-H43  1.092
C17-H44  1.099
C18-H45  1.089
C18-H46  1.088
C19-H47  1.088
C19-H48  1.088
C20-H49  1.088
C20-H50  1.097
N21-H51  1.012

angle       value (degrees)
C1-O2-C3    114.5
O2-C3-O4    123.6
O2-C3-C5    109.6
O4-C3-C5    126.8
C3-C5-N6    112.7
C5-N6-C7    115.5
C5-N6-C17   114.2
C7-N6-C17   116.3
N6-C7-C8    116.5
N6-C7-C16   110.2
C8-C7-C16   108.8
C7-C8-C9    109.1
C8-C9-C10   113.0
C9-C10-C11  110.7

**COC(=O)CN([C@@H]1CC[C@@H]2CCCC[C@H]2C1)[C@H]1CCCN1**

bond     length (Å)
C1-O2    1.430
O2-C3    1.349
C3=O4    1.201
C3-C5    1.516
C5-N6    1.437
N6-C7    1.463
C7-C8    1.543
C8-C9    1.527
C9-C10   1.524
C10-C11  1.525
C11-C12  1.525
C12-C13  1.525
C13-C14  1.524
C14-C15  1.525
C15-C16  1.528
N6-C17   1.447
C17-C18  1.555
C18-C19  1.540
C19-C20  1.528
C20-N21  1.454
C16-C7   1.532
N21-C17  1.456
C15-C10  1.530
C1-H22   1.087
C1-H23   1.084
C1-H24   1.088
C5-H25   1.092
C5-H26   1.093
C7-H27   1.093
C8-H28   1.091
C8-H29   1.095
C9-H30   1.094
C9-H31   1.093
C10-H32  1.100
C11-H33  1.096
C11-H34  1.093
C12-H35  1.091
C12-H36  1.094
C13-H37  1.095
C13-H38  1.091
C14-H39  1.093
C14-H40  1.096
C15-H41  1.096
C16-H42  1.090
C16-H43  1.096
C17-H44  1.098
C18-H45  1.089
C18-H46  1.089
C19-H47  1.089
C19-H48  1.088
C20-H49  1.099
C20-H50  1.088
N21-H51  1.011

angle       value (degrees)
C1-O2-C3    114.3
O2-C3-O4    123.3
O2-C3-C5    109.4
O4-C3-C5    127.3
C3-C5-N6    113.9
C5-N6-C7    120.7
C5-N6-C17   114.1
C7-N6-C17   114.9
N6-C7-C8    117.1
N6-C7-C16   113.1
C8-C7-C16   110.0
C7-C8-C9    115.0
C8-C9-C10   111.7
C9-C10-C11  112.1